Tautomers (computed, gas phase, 298.15 K, ±0.011 to 0.04 eV)

tautomer A	tautomer B	ΔH (A to B) (eV)	ΔG (A to B) (eV)	B at equilibrium (%)
CS(=O)(=O)C1C(O)=NC(=O)C1Cc1ccccc1	CS(=O)(=O)C1C(=O)NC(=O)C1Cc1ccccc1	-0.781	-0.802	>99
CS(=O)(=O)C1=C(O)NC(=O)C1Cc1ccccc1	CS(=O)(=O)C1C(=O)NC(=O)C1Cc1ccccc1	-0.583	-0.601	>99
CS(=O)(=O)C1C(=O)N=C(O)C1Cc1ccccc1	CS(=O)(=O)C1C(=O)NC(=O)C1Cc1ccccc1	-0.876	-0.870	>99
CS(=O)(=O)C1C(O)=NC(O)=C1Cc1ccccc1	CS(=O)(=O)C1C(=O)NC(=O)C1Cc1ccccc1	-1.335	-1.324	>99
O=C(Cl)CO	O=CC(O)Cl	0.334	0.362	<1
OC=C(O)Cl	O=CC(O)Cl	-0.422	-0.411	>99
COC(=O)COC(O)=C(O)Cc1ccccc1	COC(=O)COC(=O)C(O)Cc1ccccc1	-1.115	-1.115	>99
COC(=O)COC(O)C(O)=Cc1ccccc1	COC(=O)COC(=O)C(O)Cc1ccccc1	-0.861	-0.887	>99
COC(O)=COC(O)C(=O)Cc1ccccc1	COC(=O)COC(=O)C(O)Cc1ccccc1	-1.859	-1.839	>99
COC(=O)COC(O)C(=O)Cc1ccccc1	COC(=O)COC(=O)C(O)Cc1ccccc1	-0.673	-0.662	>99
CC(=C(O)N=c1ccnc[nH]1)[Si](C)(C)C	CC(C(=O)Nc1ccncn1)[Si](C)(C)C	-1.276	-1.260	>99
CC(C(=O)N=c1cc[nH]cn1)[Si](C)(C)C	CC(C(=O)Nc1ccncn1)[Si](C)(C)C	-0.953	-0.925	>99
CC(=C(O)Nc1ccncn1)[Si](C)(C)C	CC(C(=O)Nc1ccncn1)[Si](C)(C)C	-0.830	-0.825	>99
CC(C(=O)N=c1ccnc[nH]1)[Si](C)(C)C	CC(C(=O)Nc1ccncn1)[Si](C)(C)C	-0.367	-0.386	>99
CCOC(NB(O)O)(c1sc(C)c(C)c1C(=O)C(=N)O)P(C)CF	CCOC(NB(O)O)(c1sc(C)c(C)c1C(=O)C(N)=O)P(C)CF	-0.824	-0.815	>99
CCCOC(O)=NCC#N	CCCOC(=O)NCC#N	-0.747	-0.761	>99